Calculated conformers (gas phase, atoms numbered as in the SMILES, hydrogens last, ±0.1 kcal/mol)

FC(F)(F)Nc1ccco1:

conformer: shape | relative energy (kcal/mol)
1: F1-C2-N5-C6 -63°; C2-N5-C6-C7 87° | 0.00
2: F1-C2-N5-C6 -178°; C2-N5-C6-C7 -66° | 0.73

FC(F)(F)Nc1ccncc1SC1CCCC1:

1: F1-C2-N5-C6 69°; C2-N5-C6-C7 -18°; C10-C11-S12-C13 -101°; C11-S12-C13-C14 -175° | 0.00
2: F1-C2-N5-C6 171°; C2-N5-C6-C7 21°; C10-C11-S12-C13 98°; C11-S12-C13-C14 -70° | 0.01
3: F1-C2-N5-C6 171°; C2-N5-C6-C7 21°; C10-C11-S12-C13 -87°; C11-S12-C13-C14 65° | 0.09
4: F1-C2-N5-C6 67°; C2-N5-C6-C7 -16°; C10-C11-S12-C13 -90°; C11-S12-C13-C14 65° | 0.12
5: F1-C2-N5-C6 -172°; C2-N5-C6-C7 -17°; C10-C11-S12-C13 -101°; C11-S12-C13-C14 179° | 0.23

FC(F)(F)Nc1cnon1:

1: F1-C2-N5-C6 65°; C2-N5-C6-C7 -37° | 0.00
2: F1-C2-N5-C6 -174°; C2-N5-C6-C7 169° | 2.47

FC(F)(F)Nc1nc(CCl)ns1:

1: F1-C2-N5-C6 -178°; C2-N5-C6-N7 -152°; N7-C8-C9-Cl10 -75° | 0.00
2: F1-C2-N5-C6 -66°; C2-N5-C6-N7 13°; N7-C8-C9-Cl10 -74° | 2.15

FC(F)(F)OC#Cc1c(C#Cc2csnn2)ncc2nocc12:

1: F1-C2-O5-C6 61° | 0.00
2: F1-C2-O5-C6 -61° | 0.71
3: F1-C2-O5-C6 59° | 0.74
4: F1-C2-O5-C6 -61° | 0.75
5: F1-C2-O5-C6 62° | 0.76

FC(F)(F)OC#Cc1ccc2cscc2c1:

1: F1-C2-O5-C6 -60° | 0.00
2: F1-C2-O5-C6 60° | 0.00